# Conformers of CP(C)[C@H]1CO[C@@H](NS(=O)(=O)C2(N)CC2)C[C@H]1C(F)F (calculated, gas phase, atoms numbered as in the SMILES, hydrogens last, ±0.4 kJ/mol)

conformer	shape	energy above the lowest (kJ/mol)
1	C1-P2-C4-C5 39°; O6-C7-N8-S9 -85°; C7-N8-S9-O10 -33°; N8-S9-C12-N13 -70°; S9-C12-N13-H32 -60°; P2 on C4 axial; N8 on C7 equatorial; C18 on C17 equatorial; hydrogen bond N13-H···O6 2.10 Å	0.00
2	C1-P2-C4-C5 49°; O6-C7-N8-S9 78°; C7-N8-S9-O10 175°; N8-S9-C12-N13 71°; S9-C12-N13-H32 -62°; P2 on C4 axial; N8 on C7 equatorial; C18 on C17 equatorial; hydrogen bond N13-H···O6 2.11 Å	16.47
3	C1-P2-C4-C5 36°; O6-C7-N8-S9 -155°; C7-N8-S9-O10 -13°; N8-S9-C12-N13 62°; S9-C12-N13-H32 -63°; P2 on C4 axial; N8 on C7 equatorial; C18 on C17 equatorial	19.03
4	C1-P2-C4-C5 38°; O6-C7-N8-S9 -93°; C7-N8-S9-O10 177°; N8-S9-C12-N13 -68°; S9-C12-N13-H32 117°; P2 on C4 axial; N8 on C7 equatorial; C18 on C17 equatorial	21.25
5	C1-P2-C4-C5 75°; O6-C7-N8-S9 -86°; C7-N8-S9-O10 -30°; N8-S9-C12-N13 -68°; S9-C12-N13-H32 59°; hydrogen bond N13-H···O6 2.13 Å	22.85